# Reaction energies (computed, gas phase, 298.15 K, ±0.4 to 1 kcal/mol)

reaction	reaction enthalpy (kcal/mol)	ΔG (kcal/mol)
CSC(Cl)C[Si](C)(C)C + hydrogen bromide (Br) -> CSC(Br)C[Si](C)(C)C + hydrogen chloride (Cl)	-2.3	-2.2
CNC(=O)C(=O)Cc1ccccc1 + water (O) -> O=C(O)C(=O)Cc1ccccc1 + methylamine (CN)	11.4	10.8
Cc1cc(-c2cccs2)ccc1Cl + hydrogen chloride (Cl) -> Cc1cccc(-c2cccs2)c1 + chlorine (ClCl)	30.3	29.2
ethanol (CCO) + O=C(O)c1cocn1 -> CCOC(=O)c1cocn1 + water (O)	-4.4	-3.4
O=C(O)C1CCCC(Cl)C1 -> O=C(O)C1C=CCCC1 + hydrogen chloride (Cl)	16.7	5.6
CC(C)(C)N(N)C(S)C(N)(C#Cn1cnnn1)CCCS -> CC(C)(C)N(N)C1SSCCCC1(N)C#Cn1cnnn1 + hydrogen ([H][H])	11.6	6.6
COc1ccc(C(O)C(O)CC(=O)S)cc1 -> COc1ccc(C(O)C=CC(=O)S)cc1 + water (O)	13.9	1.7
ONCCl -> ON=CCl + hydrogen ([H][H])	17.7	9.0
CC(C)C1CCC(C=O)C1 -> O=CC1CCC(C2CC2)C1 + hydrogen ([H][H])	37.4	29.0
O=S(=O)(c1ccc(Cl)nc1)C1Cc2ocnc21 + hydrogen chloride (Cl) -> O=S(=O)(c1cccnc1)C1Cc2ocnc21 + chlorine (ClCl)	30.2	29.5
Clc1[nH]cc2cnccc12 + hydrogen chloride (Cl) -> c1cc2c[nH]cc2cn1 + chlorine (ClCl)	26.6	26.3
OC(CS)C1CC1[SiH3] -> [SiH3]C1CC1C=CS + water (O)	10.4	-1.0